Geometry and vibrations, calculated (isolated molecules, Å, at the energy minimum)

O=CC#CCF, C4H3FO:

9
C4H3FO
C -0.826 -0.197 -0.029
H 2.217 -0.160 0.958
F 2.055 1.658 0.121
O -2.725 -1.558 -0.148
H 2.268 -0.105 -0.816
C -2.250 -0.448 -0.092
H -2.882 0.450 -0.086
C 0.354 0.058 0.020
C 1.789 0.304 0.071

Frequencies (harmonic, cm-1): 56, 97, 165, 212, 346, 491, 612, 832, 995, 1028, 1067, 1161, 1277, 1409, 1417, 1500, 1729, 2289, 3000, 3071, 3121
Zero-point energy: 154.8 kJ/mol
Entropy at 298.15 K (vibrations below 60 cm^-1 counted as 60): 339.8 J/(mol K)
Rotational constants (GHz): 24.232, 1.256, 1.203

CC(=O)C[C@H](C)OC(=O)C[C@H]1CO1, C9H14O4:

27
C9H14O4
H 1.074 1.891 -1.637
O -0.499 -2.019 1.565
O 2.349 -0.175 -0.443
H -1.263 2.097 -0.387
C -1.553 1.109 -0.745
H 0.865 1.206 -3.263
O -0.291 0.145 0.975
H -3.631 0.530 1.052
C 0.347 1.626 -2.406
C -2.626 0.523 1.474
H -2.541 1.196 -1.204
C -0.592 0.617 -1.816
H -2.405 1.515 1.866
C 2.543 -1.056 0.659
H 2.849 -2.071 -1.271
H 3.585 -1.177 0.936
O -0.597 -0.547 -2.156
C 1.616 -0.910 1.844
C 2.122 -1.580 -0.638
H -2.602 -0.196 2.290
H 1.087 -1.850 -0.803
H -0.189 2.532 -2.687
C 0.162 -1.017 1.467
H 1.832 -1.707 2.554
H 1.803 0.052 2.320
H -1.822 -0.868 0.040
C -1.625 0.135 0.411

Frequencies (harmonic, cm-1): 33, 50, 61, 73, 91, 120, 150, 156, 178, 200, 245, 287, 338, 356, 394, 437, 467, 491, 500, 608, 628, 782, 796, 808, 838, 866, 886, 933, 943, 963, 986, 1001, 1024, 1067, 1104, 1112, 1140, 1168, 1168, 1179, 1210, 1218, 1250, 1300, 1310, 1326, 1360, 1390, 1400, 1410, 1421, 1450, 1462, 1470, 1475, 1484, 1496, 1508, 1547, 1773, 1792, 3041, 3044, 3047, 3069, 3098, 3113, 3114, 3121, 3129, 3130, 3133, 3137, 3164, 3219
Zero-point energy: 587.6 kJ/mol
Entropy at 298.15 K (vibrations below 60 cm^-1 counted as 60): 500.2 J/(mol K)
Rotational constants (GHz): 0.930, 0.782, 0.509

CC(=O)C[C@H](C)OC(=O)C[C@@H]1CO1, C9H14O4:

27
C9H14O4
O 1.027 0.154 -0.584
H 0.316 -0.125 -2.891
H -1.663 2.261 3.240
C 0.273 -1.107 -2.424
C -0.062 0.861 2.958
C -0.067 0.867 1.445
O -0.055 -1.769 -0.136
C -0.985 -1.822 -2.815
H -1.205 1.338 4.697
C -1.343 1.292 3.622
H -1.145 -2.784 -2.345
H -2.130 0.576 3.384
C -1.635 -1.544 -4.091
C 2.366 1.356 0.945
H 1.496 -0.586 1.288
H 1.145 -1.676 -2.753
H 2.576 1.551 1.994
H 3.262 0.957 0.475
H -0.286 1.880 1.098
H -0.898 0.238 1.119
O -2.155 -1.004 -2.873
H 2.102 2.290 0.451
H -2.252 -2.303 -4.554
H -1.194 -0.815 -4.760
C 1.230 0.368 0.836
C 0.375 -0.965 -0.925
O 0.906 0.512 3.598

Frequencies (harmonic, cm-1): 19, 30, 38, 56, 86, 99, 113, 148, 190, 216, 256, 272, 312, 366, 400, 407, 456, 480, 490, 594, 619, 736, 804, 820, 860, 864, 889, 922, 952, 969, 976, 994, 1006, 1098, 1104, 1130, 1150, 1163, 1176, 1184, 1200, 1214, 1262, 1264, 1298, 1340, 1359, 1382, 1396, 1418, 1423, 1453, 1455, 1468, 1475, 1487, 1505, 1507, 1538, 1772, 1788, 3037, 3047, 3050, 3052, 3087, 3107, 3113, 3118, 3126, 3132, 3152, 3166, 3166, 3208
Zero-point energy: 586.2 kJ/mol
Entropy at 298.15 K (vibrations below 60 cm^-1 counted as 60): 510.1 J/(mol K)
Rotational constants (GHz): 1.556, 0.347, 0.311

COCc1ccc(NC(C)=O)s1, C8H11NO2S:

23
C8H11NO2S
N -1.962 0.559 1.078
H 2.273 -2.081 -2.118
C 0.823 -0.942 -1.091
H -1.201 -2.094 1.311
C -2.292 1.867 0.853
O -1.719 2.536 0.015
H 3.013 -0.309 0.207
H -2.465 0.053 1.785
C -0.989 -0.156 0.380
C 1.919 -1.043 -2.105
C 3.668 -0.439 -0.658
C 0.355 -1.920 -0.264
H 0.746 -2.927 -0.263
S -0.003 0.555 -0.844
H 4.053 -1.464 -0.656
C -0.695 -1.476 0.585
H -4.363 2.236 1.153
H 4.498 0.257 -0.589
H 1.559 -0.791 -3.101
C -3.428 2.390 1.692
H -3.289 3.456 1.838
O 2.995 -0.157 -1.866
H -3.497 1.892 2.657

Frequencies (harmonic, cm-1): 32, 44, 57, 69, 95, 115, 150, 216, 225, 305, 325, 348, 388, 451, 469, 517, 565, 592, 617, 675, 683, 718, 776, 788, 870, 944, 980, 1005, 1010, 1058, 1065, 1135, 1185, 1202, 1216, 1238, 1254, 1302, 1312, 1363, 1394, 1407, 1476, 1476, 1493, 1496, 1498, 1509, 1515, 1564, 1612, 1755, 2993, 2997, 3055, 3062, 3097, 3130, 3144, 3167, 3201, 3215, 3644
Zero-point energy: 480.1 kJ/mol
Entropy at 298.15 K (vibrations below 60 cm^-1 counted as 60): 479.9 J/(mol K)
Rotational constants (GHz): 1.963, 0.428, 0.383

COC(=O)[C@H]1CO[C@@H]2[C@H]([N+](=O)[O-])CN[C@@]12NCc1ncc(NO)o1, C12H17N5O7:

41
C12H17N5O7
H -0.927 -0.928 2.404
H 0.147 -2.217 1.272
O 2.192 -2.679 -1.157
H -2.032 0.217 -0.070
C 0.012 3.168 1.989
H 0.642 5.038 1.822
C 0.634 -1.737 0.429
C 1.671 -0.654 0.860
O 0.514 -3.938 -0.357
H 2.669 -0.954 0.544
O -0.760 2.214 1.403
H -1.800 -1.776 -1.552
H 1.257 3.095 3.796
O -2.119 1.884 -1.265
C 1.226 -2.810 -0.447
O 1.324 0.590 0.191
C -0.897 -0.232 -2.623
C 0.590 2.635 3.090
C 0.934 -4.975 -1.252
O -1.087 4.899 0.904
N -0.877 -1.384 -1.676
H 0.843 -4.635 -2.280
H -2.379 0.010 2.187
H 0.269 -5.809 -1.062
N -0.934 2.066 -1.503
C -1.355 -0.111 1.828
O -0.366 3.142 -1.407
C -0.082 0.922 -1.991
H 1.966 -5.250 -1.053
C -0.362 -0.900 -0.411
H 1.349 -0.462 -1.552
C 0.649 0.118 -0.932
N 0.177 4.338 1.262
N 0.204 1.296 3.185
H 1.649 -0.454 1.927
H -1.158 4.632 -0.021
H -1.909 0.102 -2.844
N -1.469 -0.462 0.421
C -0.585 1.117 2.182
H -0.415 -0.520 -3.556
H 0.596 1.403 -2.687

Frequencies (harmonic, cm-1): 41, 53, 59, 60, 75, 81, 92, 110, 119, 142, 157, 163, 167, 197, 208, 230, 235, 261, 305, 319, 338, 345, 370, 393, 411, 426, 455, 469, 504, 534, 560, 620, 634, 653, 662, 665, 693, 700, 721, 731, 758, 789, 800, 806, 819, 853, 869, 880, 890, 946, 955, 970, 973, 978, 987, 1004, 1031, 1046, 1069, 1079, 1084, 1107, 1132, 1159, 1183, 1184, 1209, 1211, 1218, 1241, 1249, 1257, 1264, 1271, 1273, 1305, 1314, 1353, 1364, 1367, 1377, 1381, 1394, 1398, 1407, 1424, 1444, 1473, 1477, 1482, 1497, 1501, 1507, 1508, 1513, 1550, 1610, 1625, 1652, 1789, 2972, 3052, 3065, 3067, 3073, 3116, 3122, 3136, 3150, 3151, 3153, 3182, 3277, 3553, 3558, 3560, 3758
Zero-point energy: 850.3 kJ/mol
Entropy at 298.15 K (vibrations below 60 cm^-1 counted as 60): 637.9 J/(mol K)
Rotational constants (GHz): 0.481, 0.186, 0.158

C=C(COC)[C@H]1CO1, C6H10O2:

18
C6H10O2
H -0.464 -1.657 -1.613
C -1.779 1.143 -0.635
C 0.220 -0.849 0.244
H -1.737 -1.420 -0.401
H 1.299 1.573 1.044
H -2.720 0.717 -0.272
C 1.925 1.076 0.313
C -0.824 -0.991 -0.828
H 1.836 -0.511 -1.187
H -0.920 -1.681 1.801
H -1.168 1.420 0.228
H 2.558 1.709 -0.296
O -1.108 0.233 -1.480
C 1.495 -0.230 -0.195
H 0.817 -1.178 2.231
H -1.990 2.029 -1.226
C 0.026 -1.254 1.499
O 2.535 -0.130 0.773

Frequencies (harmonic, cm-1): 56, 73, 123, 162, 217, 250, 316, 400, 431, 513, 666, 750, 774, 876, 915, 945, 954, 977, 1027, 1052, 1103, 1142, 1160, 1174, 1186, 1222, 1278, 1283, 1317, 1386, 1437, 1455, 1478, 1495, 1499, 1516, 1525, 1704, 3001, 3009, 3062, 3084, 3109, 3132, 3144, 3149, 3208, 3245
Zero-point energy: 400.6 kJ/mol
Entropy at 298.15 K (vibrations below 60 cm^-1 counted as 60): 385.8 J/(mol K)
Rotational constants (GHz): 3.319, 1.458, 1.240